**Conformers, computed (isolated molecules, atoms numbered as in the SMILES, hydrogens last, ±0.4 kJ/mol)**

**COc1cccc(/C(CN)=C(\Cl)OB(O)c2nc[nH]c2SC)c1**

conformer,shape,energy above the lowest (kJ/mol)
1,C1-O2-C3-C4 179°; C6-C7-C8-C9 66°; C7-C8-C9-N10 67°; C8-C9-N10-H32 49°; C8-C11-O13-B14 108°,0.0
2,C1-O2-C3-C4 1°; C6-C7-C8-C9 61°; C7-C8-C9-N10 70°; C8-C9-N10-H32 48°; C8-C11-O13-B14 72°,0.6
3,C1-O2-C3-C4 0°; C6-C7-C8-C9 -107°; C7-C8-C9-N10 67°; C8-C9-N10-H32 50°; C8-C11-O13-B14 109°,2.6
4,C1-O2-C3-C4 -179°; C6-C7-C8-C9 53°; C7-C8-C9-N10 77°; C8-C9-N10-H32 -174°; C8-C11-O13-B14 -124°; hydrogen bond O15-H···N17 2.20 Å,7.5
5,C1-O2-C3-C4 -179°; C6-C7-C8-C9 -52°; C7-C8-C9-N10 90°; C8-C9-N10-H32 -178°; C8-C11-O13-B14 -116°,12.3

**COc1cccc([C@@H](CNP(C)C)c2ncns2)c1**

conformer,shape,energy above the lowest (kJ/mol)
1,C1-O2-C3-C4 180°; C6-C7-C8-C9 101°; C7-C8-C9-N10 68°; C8-C9-N10-P11 -137°; C9-N10-P11-C12 60°,0.0
2,C1-O2-C3-C4 178°; C6-C7-C8-C9 103°; C7-C8-C9-N10 -178°; C8-C9-N10-P11 147°; C9-N10-P11-C12 92°,3.1
3,C1-O2-C3-C4 -180°; C6-C7-C8-C9 109°; C7-C8-C9-N10 -61°; C8-C9-N10-P11 -167°; C9-N10-P11-C12 -88°,3.9
4,C1-O2-C3-C4 -1°; C6-C7-C8-C9 101°; C7-C8-C9-N10 -63°; C8-C9-N10-P11 130°; C9-N10-P11-C12 -58°,6.2
5,C1-O2-C3-C4 1°; C6-C7-C8-C9 108°; C7-C8-C9-N10 -60°; C8-C9-N10-P11 -163°; C9-N10-P11-C12 -86°,7.0

**COc1cccc([C@@H](Cl)C(=O)OCC(F)F)c1CCO**

conformer,shape,energy above the lowest (kJ/mol)
1,C1-O2-C3-C4 4°; C6-C7-C8-Cl9 -56°; C7-C8-C10-O11 -99°; C8-C10-O12-C13 -168°; C10-O12-C13-C14 171°,0.0
2,C1-O2-C3-C4 1°; C6-C7-C8-Cl9 -27°; C7-C8-C10-O11 128°; C8-C10-O12-C13 174°; C10-O12-C13-C14 79°; hydrogen bond O20-H···O11 2.16 Å,0.1
3,C1-O2-C3-C4 0°; C6-C7-C8-Cl9 -15°; C7-C8-C10-O11 119°; C8-C10-O12-C13 -175°; C10-O12-C13-C14 -80°; hydrogen bond O20-H···O11 2.25 Å,3.3
4,C1-O2-C3-C4 1°; C6-C7-C8-Cl9 -15°; C7-C8-C10-O11 132°; C8-C10-O12-C13 180°; C10-O12-C13-C14 117°,10.2
5,C1-O2-C3-C4 0°; C6-C7-C8-Cl9 117°; C7-C8-C10-O11 8°; C8-C10-O12-C13 -180°; C10-O12-C13-C14 78°,14.1